## Bond dissociation enthalpies, calculated (gas phase, 298.15 K, ±2 kJ/mol)

### N#CCC(N)CC(=O)O

{"bond": "C-C", "radicals_formed": "[C]#N + [CH2]C(N)CC(=O)O", "bond_dissociation_enthalpy_kj_per_mol": 509.2}
{"bond": "C-C", "radicals_formed": "[CH2]C#N + N[CH]CC(=O)O", "bond_dissociation_enthalpy_kj_per_mol": 321.1}
{"bond": "C-N", "radicals_formed": "N#CC[CH]CC(=O)O + [NH2]", "bond_dissociation_enthalpy_kj_per_mol": 370.6}
{"bond": "C-C", "radicals_formed": "N#CC[CH]N + [CH2]C(=O)O", "bond_dissociation_enthalpy_kj_per_mol": 336.3}
{"bond": "C-C", "radicals_formed": "[CH2]C(N)CC#N + O=[C]O", "bond_dissociation_enthalpy_kj_per_mol": 393.5}
{"bond": "C-O", "radicals_formed": "N#CCC(N)C[C]=O + [OH]", "bond_dissociation_enthalpy_kj_per_mol": 461.8}
{"bond": "C-H", "radicals_formed": "N#C[CH]C(N)CC(=O)O + [H]", "bond_dissociation_enthalpy_kj_per_mol": 394.2}
{"bond": "C-H", "radicals_formed": "N#CC[C](N)CC(=O)O + [H]", "bond_dissociation_enthalpy_kj_per_mol": 384.2}
{"bond": "N-H", "radicals_formed": "N#CCC([NH])CC(=O)O + [H]", "bond_dissociation_enthalpy_kj_per_mol": 425.1}
{"bond": "C-H", "radicals_formed": "N#CCC(N)[CH]C(=O)O + [H]", "bond_dissociation_enthalpy_kj_per_mol": 402.7}
{"bond": "O-H", "radicals_formed": "N#CCC(N)CC([O])=O + [H]", "bond_dissociation_enthalpy_kj_per_mol": 465.4}

### N#CCC(N)CC(N)=O

{"bond": "C-C", "radicals_formed": "[C]#N + [CH2]C(N)CC(N)=O", "bond_dissociation_enthalpy_kj_per_mol": 511.0}
{"bond": "C-C", "radicals_formed": "[CH2]C#N + N[CH]CC(N)=O", "bond_dissociation_enthalpy_kj_per_mol": 322.9}
{"bond": "C-N", "radicals_formed": "N#CC[CH]CC(N)=O + [NH2]", "bond_dissociation_enthalpy_kj_per_mol": 372.3}
{"bond": "C-C", "radicals_formed": "N#CC[CH]N + [CH2]C(N)=O", "bond_dissociation_enthalpy_kj_per_mol": 342.5}
{"bond": "C-C", "radicals_formed": "[CH2]C(N)CC#N + N[C]=O", "bond_dissociation_enthalpy_kj_per_mol": 374.8}
{"bond": "C-N", "radicals_formed": "N#CCC(N)C[C]=O + [NH2]", "bond_dissociation_enthalpy_kj_per_mol": 421.1}
{"bond": "C-H", "radicals_formed": "N#C[CH]C(N)CC(N)=O + [H]", "bond_dissociation_enthalpy_kj_per_mol": 396.8}
{"bond": "C-H", "radicals_formed": "N#CC[C](N)CC(N)=O + [H]", "bond_dissociation_enthalpy_kj_per_mol": 382.8}
{"bond": "N-H", "radicals_formed": "N#CCC([NH])CC(N)=O + [H]", "bond_dissociation_enthalpy_kj_per_mol": 424.9}
{"bond": "C-H", "radicals_formed": "N#CCC(N)[CH]C(N)=O + [H]", "bond_dissociation_enthalpy_kj_per_mol": 402.7}
{"bond": "N-H", "radicals_formed": "N#CCC(N)CC([NH])=O + [H]", "bond_dissociation_enthalpy_kj_per_mol": 475.7}

### N#CCC(N)CCl

{"bond": "C-C", "radicals_formed": "[C]#N + [CH2]C(N)CCl", "bond_dissociation_enthalpy_kj_per_mol": 506.6}
{"bond": "C-C", "radicals_formed": "[CH2]C#N + N[CH]CCl", "bond_dissociation_enthalpy_kj_per_mol": 310.3}
{"bond": "C-N", "radicals_formed": "N#CC[CH]CCl + [NH2]", "bond_dissociation_enthalpy_kj_per_mol": 366.4}
{"bond": "C-C", "radicals_formed": "N#CC[CH]N + [CH2]Cl", "bond_dissociation_enthalpy_kj_per_mol": 344.7}
{"bond": "C-Cl", "radicals_formed": "[CH2]C(N)CC#N + [Cl]", "bond_dissociation_enthalpy_kj_per_mol": 357.2}
{"bond": "C-H", "radicals_formed": "N#C[CH]C(N)CCl + [H]", "bond_dissociation_enthalpy_kj_per_mol": 394.3}
{"bond": "C-H", "radicals_formed": "N#CC[C](N)CCl + [H]", "bond_dissociation_enthalpy_kj_per_mol": 374.6}
{"bond": "N-H", "radicals_formed": "N#CCC([NH])CCl + [H]", "bond_dissociation_enthalpy_kj_per_mol": 428.6}
{"bond": "C-H", "radicals_formed": "N#CCC(N)[CH]Cl + [H]", "bond_dissociation_enthalpy_kj_per_mol": 412.1}

### NC(=O)CC(N)CC(F)(F)F

{"bond": "C-N", "radicals_formed": "[NH2] + NC(C[C]=O)CC(F)(F)F", "bond_dissociation_enthalpy_kj_per_mol": 419.7}
{"bond": "C-C", "radicals_formed": "N[C]=O + [CH2]C(N)CC(F)(F)F", "bond_dissociation_enthalpy_kj_per_mol": 375.3}
{"bond": "C-C", "radicals_formed": "[CH2]C(N)=O + N[CH]CC(F)(F)F", "bond_dissociation_enthalpy_kj_per_mol": 336.8}
{"bond": "C-N", "radicals_formed": "NC(=O)C[CH]CC(F)(F)F + [NH2]", "bond_dissociation_enthalpy_kj_per_mol": 368.8}
{"bond": "C-C", "radicals_formed": "N[CH]CC(N)=O + [CH2]C(F)(F)F", "bond_dissociation_enthalpy_kj_per_mol": 357.9}
{"bond": "C-C", "radicals_formed": "[CH2]C(N)CC(N)=O + F[C](F)F", "bond_dissociation_enthalpy_kj_per_mol": 423.7}
{"bond": "C-F", "radicals_formed": "NC(=O)CC(N)C[C](F)F + [F]", "bond_dissociation_enthalpy_kj_per_mol": 533.0}
{"bond": "N-H", "radicals_formed": "[NH]C(=O)CC(N)CC(F)(F)F + [H]", "bond_dissociation_enthalpy_kj_per_mol": 478.1}
{"bond": "C-H", "radicals_formed": "NC(=O)[CH]C(N)CC(F)(F)F + [H]", "bond_dissociation_enthalpy_kj_per_mol": 406.3}
{"bond": "C-H", "radicals_formed": "N[C](CC(N)=O)CC(F)(F)F + [H]", "bond_dissociation_enthalpy_kj_per_mol": 380.7}
{"bond": "N-H", "radicals_formed": "[NH]C(CC(N)=O)CC(F)(F)F + [H]", "bond_dissociation_enthalpy_kj_per_mol": 429.6}
{"bond": "C-H", "radicals_formed": "NC(=O)CC(N)[CH]C(F)(F)F + [H]", "bond_dissociation_enthalpy_kj_per_mol": 427.3}

### NC(=O)CC(N)CC(N)=O

{"bond": "C-N", "radicals_formed": "[NH2] + NC(=O)CC(N)C[C]=O", "bond_dissociation_enthalpy_kj_per_mol": 419.4}
{"bond": "C-C", "radicals_formed": "N[C]=O + [CH2]C(N)CC(N)=O", "bond_dissociation_enthalpy_kj_per_mol": 377.3}
{"bond": "C-C", "radicals_formed": "[CH2]C(N)=O + N[CH]CC(N)=O", "bond_dissociation_enthalpy_kj_per_mol": 343.2}
{"bond": "C-N", "radicals_formed": "NC(=O)C[CH]CC(N)=O + [NH2]", "bond_dissociation_enthalpy_kj_per_mol": 363.9}
{"bond": "N-H", "radicals_formed": "[NH]C(=O)CC(N)CC(N)=O + [H]", "bond_dissociation_enthalpy_kj_per_mol": 472.4}
{"bond": "C-H", "radicals_formed": "NC(=O)[CH]C(N)CC(N)=O + [H]", "bond_dissociation_enthalpy_kj_per_mol": 401.6}
{"bond": "C-H", "radicals_formed": "N[C](CC(N)=O)CC(N)=O + [H]", "bond_dissociation_enthalpy_kj_per_mol": 379.7}
{"bond": "N-H", "radicals_formed": "[NH]C(CC(N)=O)CC(N)=O + [H]", "bond_dissociation_enthalpy_kj_per_mol": 415.4}

### NC(=O)CC(N)CC=O

{"bond": "C-N", "radicals_formed": "[NH2] + NC(C[C]=O)CC=O", "bond_dissociation_enthalpy_kj_per_mol": 424.5}
{"bond": "C-C", "radicals_formed": "N[C]=O + [CH2]C(N)CC=O", "bond_dissociation_enthalpy_kj_per_mol": 376.6}
{"bond": "C-C", "radicals_formed": "[CH2]C(N)=O + N[CH]CC=O", "bond_dissociation_enthalpy_kj_per_mol": 342.0}
{"bond": "C-N", "radicals_formed": "NC(=O)C[CH]CC=O + [NH2]", "bond_dissociation_enthalpy_kj_per_mol": 365.9}
{"bond": "C-C", "radicals_formed": "N[CH]CC(N)=O + [CH2]C=O", "bond_dissociation_enthalpy_kj_per_mol": 324.3}
{"bond": "C-C", "radicals_formed": "[CH2]C(N)CC(N)=O + [CH]=O", "bond_dissociation_enthalpy_kj_per_mol": 358.1}
{"bond": "N-H", "radicals_formed": "[NH]C(=O)CC(N)CC=O + [H]", "bond_dissociation_enthalpy_kj_per_mol": 481.3}
{"bond": "C-H", "radicals_formed": "NC(=O)[CH]C(N)CC=O + [H]", "bond_dissociation_enthalpy_kj_per_mol": 407.7}
{"bond": "C-H", "radicals_formed": "N[C](CC=O)CC(N)=O + [H]", "bond_dissociation_enthalpy_kj_per_mol": 381.5}
{"bond": "N-H", "radicals_formed": "[NH]C(CC=O)CC(N)=O + [H]", "bond_dissociation_enthalpy_kj_per_mol": 423.5}
{"bond": "C-H", "radicals_formed": "NC(=O)CC(N)[CH]C=O + [H]", "bond_dissociation_enthalpy_kj_per_mol": 388.1}
{"bond": "C-H", "radicals_formed": "NC(=O)CC(N)C[C]=O + [H]", "bond_dissociation_enthalpy_kj_per_mol": 376.9}

### NC(=O)CC(N)CCO

{"bond": "C-N", "radicals_formed": "[NH2] + NC(C[C]=O)CCO", "bond_dissociation_enthalpy_kj_per_mol": 415.8}
{"bond": "C-C", "radicals_formed": "N[C]=O + [CH2]C(N)CCO", "bond_dissociation_enthalpy_kj_per_mol": 372.8}
{"bond": "C-C", "radicals_formed": "[CH2]C(N)=O + N[CH]CCO", "bond_dissociation_enthalpy_kj_per_mol": 346.3}
{"bond": "C-N", "radicals_formed": "NC(=O)C[CH]CCO + [NH2]", "bond_dissociation_enthalpy_kj_per_mol": 363.2}
{"bond": "C-C", "radicals_formed": "N[CH]CC(N)=O + [CH2]CO", "bond_dissociation_enthalpy_kj_per_mol": 355.8}
{"bond": "C-C", "radicals_formed": "[CH2]C(N)CC(N)=O + [CH2]O", "bond_dissociation_enthalpy_kj_per_mol": 372.9}
{"bond": "C-O", "radicals_formed": "[CH2]CC(N)CC(N)=O + [OH]", "bond_dissociation_enthalpy_kj_per_mol": 399.8}
{"bond": "N-H", "radicals_formed": "[NH]C(=O)CC(N)CCO + [H]", "bond_dissociation_enthalpy_kj_per_mol": 470.9}
{"bond": "C-H", "radicals_formed": "NC(=O)[CH]C(N)CCO + [H]", "bond_dissociation_enthalpy_kj_per_mol": 398.2}
{"bond": "C-H", "radicals_formed": "N[C](CCO)CC(N)=O + [H]", "bond_dissociation_enthalpy_kj_per_mol": 381.2}
{"bond": "N-H", "radicals_formed": "[NH]C(CCO)CC(N)=O + [H]", "bond_dissociation_enthalpy_kj_per_mol": 421.5}
{"bond": "C-H", "radicals_formed": "NC(=O)CC(N)[CH]CO + [H]", "bond_dissociation_enthalpy_kj_per_mol": 418.7}
{"bond": "C-H", "radicals_formed": "NC(=O)CC(N)C[CH]O + [H]", "bond_dissociation_enthalpy_kj_per_mol": 384.7}
{"bond": "O-H", "radicals_formed": "NC(=O)CC(N)CC[O] + [H]", "bond_dissociation_enthalpy_kj_per_mol": 445.4}

### NC(=O)CC(N)C[N+](=O)[O-]

{"bond": "C-N", "radicals_formed": "[NH2] + NC(C[C]=O)C[N+](=O)[O-]", "bond_dissociation_enthalpy_kj_per_mol": 424.3}
{"bond": "C-C", "radicals_formed": "N[C]=O + [CH2]C(N)C[N+](=O)[O-]", "bond_dissociation_enthalpy_kj_per_mol": 378.6}
{"bond": "C-C", "radicals_formed": "[CH2]C(N)=O + N[CH]C[N+](=O)[O-]", "bond_dissociation_enthalpy_kj_per_mol": 329.7}
{"bond": "C-N", "radicals_formed": "NC(=O)C[CH]C[N+](=O)[O-] + [NH2]", "bond_dissociation_enthalpy_kj_per_mol": 365.8}
{"bond": "C-C", "radicals_formed": "N[CH]CC(N)=O + [CH2][N+](=O)[O-]", "bond_dissociation_enthalpy_kj_per_mol": 351.7}
{"bond": "N-H", "radicals_formed": "[NH]C(=O)CC(N)C[N+](=O)[O-] + [H]", "bond_dissociation_enthalpy_kj_per_mol": 477.6}
{"bond": "C-H", "radicals_formed": "NC(=O)[CH]C(N)C[N+](=O)[O-] + [H]", "bond_dissociation_enthalpy_kj_per_mol": 405.2}
{"bond": "C-H", "radicals_formed": "N[C](CC(N)=O)C[N+](=O)[O-] + [H]", "bond_dissociation_enthalpy_kj_per_mol": 372.5}
{"bond": "N-H", "radicals_formed": "[NH]C(CC(N)=O)C[N+](=O)[O-] + [H]", "bond_dissociation_enthalpy_kj_per_mol": 428.0}
{"bond": "C-H", "radicals_formed": "NC(=O)CC(N)[CH][N+](=O)[O-] + [H]", "bond_dissociation_enthalpy_kj_per_mol": 409.9}
{"bond": "C-N", "radicals_formed": "[CH2]C(N)CC(N)=O + O=[N+][O-]", "bond_dissociation_enthalpy_kj_per_mol": 261.6}